# Reaction enthalpies from bond strengths, computed (gas phase, 298.15 K, bond dissociation enthalpies in kcal/mol, ±0.4 kcal/mol)

BrCCBr + bromine, BrBr -> 2 BrCBr; broken C-C in BrCCBr 89.6, Br-Br in bromine, BrBr 46.0; formed C-Br in BrCBr 65.5, C-Br in BrCBr 65.5; ΔH 135.6 - 131.0 = 4.6 kcal/mol